**Calculated electron affinities of radicals (gas phase, 298.15 K, ±2 kJ/mol)**

radical,anion,electron affinity (kJ/mol)
C=CC=COCc1ccc([NH])cc1,C=CC=COCc1ccc([NH-])cc1,190
CC(=O)NCNC(=O)[CH]c1cccs1,CC(=O)NCNC(=O)[CH-]c1cccs1,190
[CH2]C(=O)NCNC(=O)Cc1cccs1,[CH2-]C(=O)NCNC(=O)Cc1cccs1,191
[NH]c1ccnc(F)c1,[NH-]c1ccnc(F)c1,247
CC(=O)[N]CNC(=O)Cc1cccs1,CC(=O)[N-]CNC(=O)Cc1cccs1,309
CC(=O)NC[N]C(=O)Cc1cccs1,CC(=O)NC[N-]C(=O)Cc1cccs1,320